Isomers, computed (gas phase, 298.15 K)

C4H8NO2P (±0.016 eV)

isomer                    enthalpy above the lowest of these (eV)
CP(C)/C=C/[N+](=O)[O-]    0.000
C=CC[P@@H]C[N+](=O)[O-]   0.245
O=[N+]([O-])[P@@H]CC1CC1  0.410

C15H24O3 (±0.03 eV)

isomer                                    enthalpy above the lowest of these (eV)
O=C(OC1CCCC1)[C@@H]1CC[C@H]2CCCCO[C@H]21  0.000
COc1ccc(CC(OC)(OC)C(C)(C)C)cc1            1.377

C7H13BrN2O2 (±0.01 eV)

isomer                            enthalpy above the lowest of these (eV)
COC(=O)N1CC[C@@H](N)[C@H](Br)C1   0.000
COC(=O)N1CC[C@@H](N)[C@@H](Br)C1  0.026

C9H6N2O (±0.02 eV)

isomer                enthalpy above the lowest of these (eV)
O=Cc1cccc2cncnc12     0.000
N#Cc1ccc2cc(N)oc2c1   0.042
O=Cc1nccc2cnccc12     0.197
N#Cc1cc2ccc(N)cc2o1   0.292
C#Cc1cc(C#N)nc(OC)c1  2.091
C#Cc1cncc(C#COC)n1    4.545

C8H14OS (±0.009 eV)

isomer                 enthalpy above the lowest of these (eV)
C=CO[C@@H](/C=C/CC)SC  0.000
C=CO[C@@H](/C=C\CC)SC  0.083

C14H24N6O (±0.013 eV)

isomer                                            enthalpy above the lowest of these (eV)
NN[C@@H]1[C@@H]2C[C@@H](NO)NCC[C@]12CCCc1ccnnc1   0.000
NN[C@@H]1[C@@H]2C[C@H](NO)NCC[C@]12CCCc1ccnnc1    0.021
NN[C@@H]1[C@@H]2C[C@@H](NO)NCC[C@@]12CCCc1ccnnc1  0.637
NN[C@@H]1[C@@H]2C[C@H](NO)NCC[C@@]12CCCc1ccnnc1   0.684

C11H18BrF2N (±0.011 eV)

isomer                                             enthalpy above the lowest of these (eV)
C[C@@]1(F)CCC[C@@H]2C[C@H](F)[C@H](Br)CN[C@H]21    0.000
C[C@@]1(F)CCC[C@@H]2C[C@H](F)[C@@H](Br)CN[C@@H]21  0.054
C[C@@]1(F)CCC[C@@H]2C[C@@H](F)[C@@H](Br)CN[C@H]21  0.109
C[C@@]1(F)CCC[C@@H]2C[C@H](F)[C@@H](Br)CN[C@H]21   0.292

C11H18F3NO3 (±0.012 eV)

isomer                                            enthalpy above the lowest of these (eV)
CN[C@@]12C[C@H](CO)C[C@@H](OC(F)(F)F)[C@@H]1CCO2  0.000
CN[C@@]12C[C@@H](CO)C[C@H](OC(F)(F)F)[C@@H]1CCO2  0.041
CN[C@@]12C[C@@H](CO)C[C@H](OC(F)(F)F)[C@H]1CCO2   0.268
CN[C@@]12C[C@@H](CO)C[C@@H](OC(F)(F)F)[C@H]1CCO2  0.321